## Computed effects of one substituent (isolated molecules, 298.15 K, from a machine-learned potential, ±0.5 kcal/mol)

### Bond dissociation enthalpy

substituent	molecule	product	bond dissociation enthalpy (kcal/mol)
isopropyl	CC(C)CNC(=O)c1ccccc1	CC(C)CNC(=O)c1[c]cccc1 + [H]	110.5
bromo	O=C(NCBr)c1ccccc1	O=C(NCBr)c1[c]cccc1 + [H]	110.5
methoxy	COCNC(=O)c1ccccc1	COCNC(=O)c1[c]cccc1 + [H]	110.6
fluoro	O=C(NCF)c1ccccc1	O=C(NCF)c1[c]cccc1 + [H]	110.6
methyl	CCNC(=O)c1ccccc1	CCNC(=O)c1[c]cccc1 + [H]	110.6
H	CNC(=O)c1ccccc1	CNC(=O)c1[c]cccc1 + [H]	110.6
carbamoyl	NC(=O)CNC(=O)c1ccccc1	NC(=O)CNC(=O)c1[c]cccc1 + [H]	110.8
nitro	O=C(NC[N+](=O)[O-])c1ccccc1	O=C(NC[N+](=O)[O-])c1[c]cccc1 + [H]	111.0
formyl	O=CCNC(=O)c1ccccc1	O=CCNC(=O)c1[c]cccc1 + [H]	111.0
carboxy	O=C(O)CNC(=O)c1ccccc1	O=C(O)CNC(=O)c1[c]cccc1 + [H]	111.1
methoxycarbonyl	COC(=O)CNC(=O)c1ccccc1	COC(=O)CNC(=O)c1[c]cccc1 + [H]	111.1
acetamido	CC(=O)NCNC(=O)c1ccccc1	CC(=O)NCNC(=O)c1[c]cccc1 + [H]	111.3

### Deprotonation enthalpy

substituent	molecule	product	deprotonation enthalpy (kcal/mol)
carbamoyl	CC(O)CC(N)=O	CC([O-])CC(N)=O	355.8
nitro	CC(O)C[N+](=O)[O-]	CC([O-])C[N+](=O)[O-]	359.6
hydroxymethyl	CC(O)CCO	CC([O-])CCO	359.6
cyano	CC(O)CC#N	CC([O-])CC#N	361.3
formyl	CC(O)CC=O	CC([O-])CC=O	367.1
fluoro	CC(O)CF	CC([O-])CF	370.0
phenyl	CC(O)Cc1ccccc1	CC([O-])Cc1ccccc1	370.6
aminomethyl	CC(O)CCN	CC([O-])CCN	370.9
methoxycarbonyl	COC(=O)CC(C)O	COC(=O)CC(C)[O-]	371.4
methyl	CCC(C)O	CCC(C)[O-]	375.1
dimethylamino	CC(O)CN(C)C	CC([O-])CN(C)C	375.4
H	2-propanol (CC(C)O)	CC(C)[O-]	377.0